Reaction enthalpies from bond strengths (calculated, isolated molecules, 298.15 K, bond dissociation enthalpies in kJ/mol, ±1.8 kJ/mol)

C=C(C)Br + bromine (BrBr) → bromomethane (CBr) + C=C(Br)Br: ΔH 9 kJ/mol
  broken: C-C in C=C(C)Br 423, Br-Br in bromine (BrBr) 192
  formed: C-Br in bromomethane (CBr) 294, C-Br in C=C(Br)Br 312